**Computed heats of reaction (isolated molecules, 298.15 K, ±0.6 kcal/mol)**

reaction,type,ΔH (kcal/mol)
COOC1CCCC(O)C1 → COOC1CC=CCC1 + water (O),loss of water,10.8
COOC1CCCC(O)C1 → COOC1CCCC(=O)C1 + hydrogen ([H][H]),loss of hydrogen from the alcohol,14.6
COOC1CCCC(O)C1 → COOC1C=CCCC1 + water (O),loss of water,11.5
COOC1CCCC(O)C1 + chlorine (ClCl) → COOC1CCCC(O)C1Cl + hydrogen chloride (Cl),chlorination of a saturated carbon,-31.0
COOC1CCCC(O)C1 + hydrogen ([H][H]) → methanol (CO) + OC1CCCC(O)C1,reduction of the peroxide with hydrogen,-67.8
COOC1CCCC(O)C1 + chlorine (ClCl) → OC1CCCC(OOCCl)C1 + hydrogen chloride (Cl),chlorination of a saturated carbon,-31.5